Relaxed molecules, calculated positions (Å). Atoms in the order of the SMILES, hydrogens last

Positions:
C1 -0.314 -1.151 -1.139
C2 -0.205 -0.150 -0.031
C3 0.663 -0.199 0.984
C4 1.721 -1.244 1.202
C5 1.618 -1.839 2.539
N6 1.528 -2.291 3.599
C7 -1.179 0.991 -0.100
C8 -0.917 1.928 -1.253
O9 0.009 1.878 -2.017
O10 -1.873 2.877 -1.327
H11 -1.339 -1.519 -1.208
H12 -0.071 -0.678 -2.090
H13 0.340 -2.009 -1.010
H14 0.636 0.587 1.729
H15 1.664 -2.043 0.468
H16 2.713 -0.798 1.117
H17 -2.204 0.627 -0.205
H18 -1.155 1.589 0.812
H19 -1.636 3.445 -2.070

SMILES: C/C(=C\CC#N)CC(=O)O

Positions:
O1 1.105 -0.296 -0.915
C2 -0.058 0.453 -0.654
O3 -0.941 0.381 -1.758
C4 -0.829 -0.110 0.533
C5 -1.234 -1.548 0.347
C6 -0.280 -2.650 0.745
C7 -1.519 -2.386 1.556
C8 0.363 1.880 -0.420
C9 1.643 2.198 0.290
C10 1.519 2.462 -1.187
H11 0.844 -1.221 -0.900
H12 -0.486 0.788 -2.500
H13 -0.199 -0.014 1.419
H14 -1.713 0.511 0.683
H15 -1.847 -1.740 -0.523
H16 0.667 -2.360 1.179
H17 -0.253 -3.548 0.147
H18 -1.391 -1.920 2.522
H19 -2.320 -3.105 1.499
H20 -0.477 2.535 -0.238
H21 1.650 3.044 0.960
H22 2.261 1.363 0.579
H23 1.435 3.485 -1.519
H24 2.060 1.797 -1.842

SMILES: OC(O)(CC1CC1)C1CC1